## Conformers of N#CC(=O)CC(=O)C(F)F (calculated, gas phase, atoms numbered as in the SMILES, hydrogens last, ±0.1 kcal/mol)

| conformer | shape | ΔE (kcal/mol) |
| --- | --- | --- |
| 1 | C2-C3-C5-C6 68°; C3-C5-C6-O7 7°; C5-C6-C8-F9 59° | 0.00 |
| 2 | C2-C3-C5-C6 179°; C3-C5-C6-O7 117°; C5-C6-C8-F9 -18° | 0.41 |
| 3 | C2-C3-C5-C6 177°; C3-C5-C6-O7 109°; C5-C6-C8-F9 -117° | 0.52 |
| 4 | C2-C3-C5-C6 46°; C3-C5-C6-O7 -110°; C5-C6-C8-F9 65° | 1.23 |
| 5 | C2-C3-C5-C6 -170°; C3-C5-C6-O7 -116°; C5-C6-C8-F9 7° | 1.89 |